# Computed isomers (gas phase, 298.15 K)

## C9H10ClNO3S (±0.2 kcal/mol)

| isomer | enthalpy above the lowest of these (kcal/mol) |
| --- | --- |
| C[S@](=O)[C@H](Cl)Cc1ccc([N+](=O)[O-])cc1 | 0.0 |
| C[S@](=O)[C@@H](Cl)Cc1ccc([N+](=O)[O-])cc1 | 1.0 |

## C7H13NO2S (±0.5 kcal/mol)

| isomer | enthalpy above the lowest of these (kcal/mol) |
| --- | --- |
| CSCNC(=O)CCC(C)=O | 0.0 |
| CS[C@H]1CCC[C@H](C(N)=O)O1 | 0.8 |
| CSC1(C(=O)O)CCNCC1 | 1.7 |
| COC(=O)[C@H]1C[C@@H](N)S[C@@H]1C | 3.4 |
| CS/C=C/N(C)CCC(=O)O | 20.8 |
| CC(=O)CSC(=O)CN(C)C | 21.5 |
| CSN1CCO[C@H](C(C)=O)C1 | 35.2 |
| C=CC/C(CS(C)(=O)=O)=N\C | 43.8 |

## C11H22N2 (±0.2 kcal/mol)

| isomer | enthalpy above the lowest of these (kcal/mol) |
| --- | --- |
| C1CCN[C@H]2CCCCN[C@@H]2CC1 | 0.0 |
| C1CCN[C@H]2CCCCN[C@H]2CC1 | 1.4 |

## C6H7BrFN5O3S (±0.3 kcal/mol)

| isomer | enthalpy above the lowest of these (kcal/mol) |
| --- | --- |
| N#CC(C#N)S(=O)(=O)[C@]1(N)N[C@@](N)(Br)O[C@H]1F | 0.0 |
| N#CC(C#N)S(=O)(=O)[C@]1(N)N[C@](N)(Br)O[C@H]1F | 1.2 |
| N#CC(C#N)S(=O)(=O)[C@]1(N)N[C@@](N)(Br)O[C@@H]1F | 2.7 |
| N#CC(C#N)S(=O)(=O)[C@]1(N)N[C@](N)(Br)O[C@@H]1F | 3.6 |

## C8H17N3O2S (±0.2 kcal/mol)

| isomer | enthalpy above the lowest of these (kcal/mol) |
| --- | --- |
| C[C@H]1[C@H](CO)[C@H](C(N)=O)CS[C@H]1NN | 0.0 |
| C[C@H]1[C@H](CO)[C@@H](C(N)=O)CS[C@H]1NN | 0.3 |
| C[C@H]1[C@@H](CO)[C@H](C(N)=O)CS[C@H]1NN | 3.0 |
| C[C@H]1[C@H](CO)[C@@H](C(N)=O)CS[C@@H]1NN | 3.0 |

## C15H27N3O (±0.3 kcal/mol)

| isomer | enthalpy above the lowest of these (kcal/mol) |
| --- | --- |
| CC(=O)N[C@H]1CC[C@]23CCNC[C@H]2CC[C@]13N(C)C | 0.0 |
| CC(=O)N[C@H]1CC[C@]23CCNC[C@H]2CC[C@@]13N(C)C | 14.9 |
| CC(=O)N[C@H]1CC[C@]23CCNC[C@@H]2CC[C@@]13N(C)C | 43.2 |
| CC(=O)N[C@H]1CC[C@@]23CCNC[C@H]2CC[C@]13N(C)C | 44.0 |

## C6H11NO3 (±0.5 kcal/mol)

| isomer | enthalpy above the lowest of these (kcal/mol) |
| --- | --- |
| COC(=O)N1CCC[C@H]1O | 0.0 |
| O=C(O)[C@H]1CNC[C@H](O)C1 | 1.1 |
| CO[C@H]1C[C@H](C(=O)O)CN1 | 11.4 |
| CO[C@H]1COC[C@@H]1C(N)=O | 20.4 |
| C1COC[C@H]2OCO[C@H]2N1 | 42.0 |
| O=[N+]([O-])C1(O)CCCCC1 | 60.3 |
| C[C@H]1C[C@@H](C[N+](=O)[O-])CO1 | 77.7 |
| O=[N+]([O-])[C@H](O)CC1CCC1 | 88.7 |

## C11H19N3O (±0.7 kcal/mol)

| isomer | enthalpy above the lowest of these (kcal/mol) |
| --- | --- |
| CCOc1ncc([C@H](C)CN)cc1CN | 0.0 |
| c1noc(CCC[C@H]2CCCNCC2)n1 | 26.8 |
| COc1cccc(N(C)C)c1N(C)CN | 31.1 |
| C#C[C@H]1CN[C@H]2C[C@@H](NO)CCN[C@@H]2C1 | 79.2 |